# Calculated bond lengths and angles (gas phase, atoms numbered as in the SMILES, hydrogens last)

## O=S(=O)(c1nncs1)[C@H]1Cc2cncnc2C[C@@H]1CO

bond: length (Å)
O1=S2: 1.433
S2=O3: 1.433
S2-C4: 1.774
C4:N5: 1.299
N5:N6: 1.365
N6:C7: 1.304
C7:S8: 1.714
S2-C9: 1.784
C9-C10: 1.528
C10-C11: 1.505
C11:C12: 1.391
C12:N13: 1.331
N13:C14: 1.335
C14:N15: 1.328
N15:C16: 1.339
C16-C17: 1.498
C17-C18: 1.528
C18-C19: 1.530
C19-O20: 1.413
S8:C4: 1.713
C18-C9: 1.540
C16:C11: 1.392

angle: value (degrees)
O1-S2-O3: 120.3
O1-S2-C4: 107.0
O1-S2-C9: 109.4
O3-S2-C4: 105.6
O3-S2-C9: 109.8
C4-S2-C9: 103.3
S2-C4-N5: 122.4
S2-C4-S8: 122.1
N5-C4-S8: 115.5
C4-N5-N6: 111.9
N5-N6-C7: 111.6
N6-C7-S8: 115.4
C7-S8-C4: 85.6
S2-C9-C10: 110.0

## O=S(=O)(c1nncs1)c1ccc(/C=C/c2ccsc2)cc1CCO

bond: length (Å)
O1=S2: 1.426
S2=O3: 1.432
S2-C4: 1.784
C4:N5: 1.300
N5:N6: 1.366
N6:C7: 1.304
C7:S8: 1.711
S2-C9: 1.758
C9:C10: 1.401
C10:C11: 1.379
C11:C12: 1.401
C12-C13: 1.462
C13=C14: 1.344
C14-C15: 1.454
C15:C16: 1.431
C16:C17: 1.362
C17:S18: 1.713
S18:C19: 1.706
C12:C20: 1.395
C20:C21: 1.395
C21-C22: 1.510
C22-C23: 1.527
C23-O24: 1.409
S8:C4: 1.713
C21:C9: 1.402
C19:C15: 1.374

angle: value (degrees)
O1-S2-O3: 120.5
O1-S2-C4: 107.5
O1-S2-C9: 111.0
O3-S2-C4: 103.2
O3-S2-C9: 108.6
C4-S2-C9: 104.6
S2-C4-N5: 124.9
S2-C4-S8: 120.2
N5-C4-S8: 114.9
C4-N5-N6: 112.3
N5-N6-C7: 111.4
N6-C7-S8: 115.3
C7-S8-C4: 86.0
S2-C9-C10: 114.8

## O=S(=O)(c1nncs1)c1ccc(/C=C\c2ccsc2)cc1CCO

bond: length (Å)
O1=S2: 1.431
S2=O3: 1.430
S2-C4: 1.776
C4:N5: 1.299
N5:N6: 1.365
N6:C7: 1.305
C7:S8: 1.712
S2-C9: 1.759
C9:C10: 1.397
C10:C11: 1.384
C11:C12: 1.397
C12-C13: 1.471
C13=C14: 1.344
C14-C15: 1.466
C15:C16: 1.432
C16:C17: 1.362
C17:S18: 1.713
S18:C19: 1.707
C12:C20: 1.394
C20:C21: 1.392
C21-C22: 1.505
C22-C23: 1.531
C23-O24: 1.413
S8:C4: 1.715
C21:C9: 1.403
C19:C15: 1.374

angle: value (degrees)
O1-S2-O3: 120.6
O1-S2-C4: 104.2
O1-S2-C9: 108.6
O3-S2-C4: 107.6
O3-S2-C9: 110.5
C4-S2-C9: 103.9
S2-C4-N5: 123.9
S2-C4-S8: 120.8
N5-C4-S8: 115.3
C4-N5-N6: 112.0
N5-N6-C7: 111.6
N6-C7-S8: 115.3
C7-S8-C4: 85.8
S2-C9-C10: 115.4

## O=S(=O)(c1nnn[nH]1)[C@H]1CC[C@@H](S(=O)(=O)c2nccn2CO)NC1

bond: length (Å)
O1=S2: 1.434
S2=O3: 1.425
S2-C4: 1.764
C4:N5: 1.316
N5:N6: 1.354
N6:N7: 1.300
N7:N8: 1.332
S2-C9: 1.814
C9-C10: 1.532
C10-C11: 1.531
C11-C12: 1.524
C12-S13: 1.795
S13=O14: 1.440
S13=O15: 1.427
S13-C16: 1.761
C16:N17: 1.321
N17:C18: 1.365
C18:C19: 1.369
C19:N20: 1.366
N20-C21: 1.470
C21-O22: 1.382
C12-N23: 1.444
N23-C24: 1.453
N8:C4: 1.338
C24-C9: 1.520
N20:C16: 1.364

angle: value (degrees)
O1-S2-O3: 120.6
O1-S2-C4: 105.3
O1-S2-C9: 110.0
O3-S2-C4: 108.1
O3-S2-C9: 107.0
C4-S2-C9: 104.8
S2-C4-N5: 126.3
S2-C4-N8: 124.2
N5-C4-N8: 109.5
C4-N5-N6: 105.0
N5-N6-N7: 110.8
N6-N7-N8: 106.9
N7-N8-C4: 107.8
S2-C9-C10: 110.7

## O=S(=O)(c1nnn[nH]1)N(CCO)[C@H]1CO[C@@H](C(F)F)SC1

bond: length (Å)
O1=S2: 1.427
S2=O3: 1.420
S2-C4: 1.777
C4:N5: 1.313
N5:N6: 1.361
N6:N7: 1.289
N7:N8: 1.340
S2-N9: 1.593
N9-C10: 1.480
C10-C11: 1.520
C11-O12: 1.409
N9-C13: 1.474
C13-C14: 1.538
C14-O15: 1.420
O15-C16: 1.401
C16-C17: 1.516
C17-F18: 1.353
C17-F19: 1.354
C16-S20: 1.830
S20-C21: 1.807
N8:C4: 1.337
C21-C13: 1.527

angle: value (degrees)
O1-S2-O3: 121.8
O1-S2-C4: 101.9
O1-S2-N9: 110.9
O3-S2-C4: 106.7
O3-S2-N9: 108.5
C4-S2-N9: 105.6
S2-C4-N5: 128.5
S2-C4-N8: 123.1
N5-C4-N8: 108.4
C4-N5-N6: 105.7
N5-N6-N7: 110.8
N6-N7-N8: 106.3
N7-N8-C4: 108.7
S2-N9-C10: 120.2

## O=S(=O)(c1nnnc2nnoc12)[C@]1(CO)[C@H]2CC[C@@H]2CN1B(O)O

bond: length (Å)
O1=S2: 1.431
S2=O3: 1.433
S2-C4: 1.791
C4:N5: 1.323
N5:N6: 1.334
N6:N7: 1.322
N7:C8: 1.316
C8:N9: 1.403
N9:N10: 1.215
N10:O11: 1.589
O11:C12: 1.301
S2-C13: 1.824
C13-C14: 1.537
C14-O15: 1.405
C13-C16: 1.532
C16-C17: 1.542
C17-C18: 1.570
C18-C19: 1.551
C19-C20: 1.509
C20-N21: 1.503
N21-B22: 1.421
B22-O23: 1.380
B22-O24: 1.374
C12:C4: 1.394
N21-C13: 1.479
C12:C8: 1.389
C19-C16: 1.508

angle: value (degrees)
O1-S2-O3: 120.8
O1-S2-C4: 104.6
O1-S2-C13: 109.8
O3-S2-C4: 107.2
O3-S2-C13: 107.9
C4-S2-C13: 105.3
S2-C4-N5: 117.1
S2-C4-C12: 123.2
N5-C4-C12: 119.7
C4-N5-N6: 122.9
N5-N6-N7: 120.9
N6-N7-C8: 116.7
N7-C8-N9: 126.7
N7-C8-C12: 126.6